Tautomeric equilibria (calculated, isolated molecules, 298.15 K, ±1.2 to 4 kJ/mol)

tautomer A: tautomer B | ΔH (A to B) (kJ/mol) | ΔG (A to B) (kJ/mol)
CC(=O)ON1CCC(C(C)C)CC1: C=C(O)ON1CCC(C(C)C)CC1 | 90 | 94
FC(F)CC=S: FC(F)C=CS | -5 | -6
CC(C=O)CCCc1ccccc1: CC(=CO)CCCc1ccccc1 | 24 | 27
CC(O)C(=O)O: C=C(O)C(O)O | 107 | 108
CC(O)C(=O)O: CC(O)=C(O)O | 106 | 103
CC(O)C(=O)O: CC(=O)C(O)O | 56 | 53
CN(CN)COC(=O)c1n[nH]nc1P(C)CCNC(F)F: CN(CN)COC(=O)C1N=NN=C1P(C)CCNC(F)F | 108 | 109
CN(CN)COC(=O)c1n[nH]nc1P(C)CCNC(F)F: CN(CN)COC(O)=C1N=NN=C1P(C)CCNC(F)F | 126 | 125
CN(CN)COC(=O)c1n[nH]nc1P(C)CCNC(F)F: CN(CN)COC(=O)c1nn[nH]c1P(C)CCNC(F)F | 9 | 11
CN(CN)COC(=O)c1n[nH]nc1P(C)CCNC(F)F: CN(CN)COC(=O)c1[nH]nnc1P(C)CCNC(F)F | 10 | 10
CC(=O)CC1C=C1C(C)=O: C=C(O)C1C=C1C=C(C)O | 49 | 53
CC(=O)CC1C=C1C(C)=O: C=C(O)CC1=C(C(C)=O)C1 | 38 | 39
CC(=O)CC1C=C1C(C)=O: C=C(O)C=C1CC1=C(C)O | 38 | 42
CC(=O)CC1C=C1C(C)=O: C=C(O)C1=CC1C=C(C)O | 76 | 82
CC(=O)c1cnccc1O: C=C(O)c1c[nH]ccc1=O | 74 | 74
CC(=O)c1cnccc1O: C=C(O)c1cnccc1O | 71 | 72
CC(=O)c1cnccc1O: C=C(O)C1C=NC=CC1=O | 166 | 164
COC(O)(CO)C(C)=O: C=C(O)C(O)(CO)OC | 42 | 44